Tautomers, computed (gas phase, 298.15 K, machine-learned potential, ±0.5 kcal/mol)

tautomer A: tautomer B, ΔH (A to B) (kcal/mol), ΔG (A to B) (kcal/mol)
O=C1CC(S)CCN1S: OC1=CC(S)CCN1S, 16.6, 17.4
CN(C)c1c(O)ccc(OC(F)C=O)c1S: CN(C)C1=C(O)C=CC(OC(F)=CO)C1=S, 33.9, 34.6
CN(C)c1c(O)ccc(OC(F)C=O)c1S: CN(C)c1c(O)ccc(OC(F)=CO)c1S, 10.2, 10.8
CN(C)c1c(O)ccc(OC(F)C=O)c1S: CN(C)C1=C(S)C(OC(F)C=O)=CCC1=O, 15.8, 15.3
CN(C)c1c(O)ccc(OC(F)C=O)c1S: CN(C)C1C(=S)C(OC(F)C=O)=CC=C1O, 25.0, 25.5
CC(=O)NCC=CCC(=O)O: CC(=O)NCC=CC=C(O)O, 21.9, 20.4
CC(=O)NCC=CCC(=O)O: C=C(O)NCC=CCC(=O)O, 26.0, 25.3
CC(=O)NCC=CCC(=O)O: CC(O)=NCC=CC=C(O)O, 35.4, 34.6
CC(=O)NCC=CCC(=O)O: C=C(O)NCC=CC=C(O)O, 46.1, 45.1
CC(=O)c1cscc1Cc1ccccc1: C=C(O)c1cscc1Cc1ccccc1, 13.2, 13.8
COC(=O)C=CC=C=O: COC(=O)C=CC#CO, 33.6, 31.9
C#CC(=O)CCC(=O)O: C#CC(O)=CC=C(O)O, 25.9, 26.5
C#CC(=O)CCC(=O)O: C#CC(=O)CC=C(O)O, 23.0, 23.6
C#CC(=O)CCC(=O)O: C#CC(O)=CCC(=O)O, 8.6, 8.2
CC(=O)Oc1cc(CN)n[nH]1: C=C(O)Oc1cc(CN)n[nH]1, 27.5, 27.7
CC(=O)Oc1cc(CN)n[nH]1: C=C(O)Oc1cc(CN)[nH]n1, 20.7, 21.8
CC(=O)Oc1cc(CN)n[nH]1: CC(=O)Oc1cc(CN)[nH]n1, -2.0, -1.8
O=C(CC(F)F)SCCCl: OC(=CC(F)F)SCCCl, 19.0, 19.2
CC(=O)NCNC(=O)C(N)S(C)(=O)=O: CC(O)=NCNC(O)C(=N)S(C)(=O)=O, 41.6, 42.0
CC(=O)NCNC(=O)C(N)S(C)(=O)=O: CC(=O)NCNC(O)C(=N)S(C)(=O)=O, 26.4, 26.5
CC(=O)NCNC(=O)C(N)S(C)(=O)=O: CC(O)=NCN=C(O)C(N)S(C)(=O)=O, 28.4, 28.5
CC(=O)NCNC(=O)C(N)S(C)(=O)=O: C=C(O)NCNC(O)=C(N)S(C)(=O)=O, 42.1, 42.5
CC(C)CNC(=O)NCC1CC1: CC(C)CNC(O)=NCC1CC1, 15.9, 16.5
CC(C)CNC(=O)NCC1CC1: CC(C)CN=C(O)NCC1CC1, 16.7, 16.8
CC(=O)Nc1ccc2c(Cl)c[nH]c2c1: CC(O)=Nc1ccc2c(Cl)c[nH]c2c1, 11.3, 11.8
CC(=O)Nc1ccc2c(Cl)c[nH]c2c1: C=C(O)Nc1ccc2c(Cl)c[nH]c2c1, 25.1, 25.6
C#CC=CC(=O)CSC: C#CC=CC(O)=CSC, 6.3, 6.8